# Tautomeric equilibria (calculated, isolated molecules, 298.15 K, machine-learned potential, ±0.5 kcal/mol)

tautomer A,tautomer B,ΔH (A to B) (kcal/mol),ΔG (A to B) (kcal/mol),B at equilibrium (%)
CN(CCO)C(=O)CCO,CN(CCO)C(O)=CCO,23.5,23.8,<1
NC(=O)COCBr,NC(O)=COCBr,24.4,24.6,<1
NC(=O)COCBr,N=C(O)COCBr,12.1,12.6,<1
CC(C)COC(=O)NCO,CC(C)COC(O)=NCO,19.5,19.9,<1
C=CCCC(=O)SCOC(F)(F)F,C=CCC=C(O)SCOC(F)(F)F,17.1,16.7,<1
CC(=O)COC(=O)c1cccc(Br)c1,C=C(O)COC(=O)c1cccc(Br)c1,9.6,10.5,<1
CC(=O)COC(=O)c1cccc(Br)c1,CC(O)=COC(=O)c1cccc(Br)c1,8.9,8.9,<1
COC(=O)CN=CCC1CC1,COC(O)=CN=CCC1CC1,16.1,16.8,<1
COC(=O)C1CCN(CO)C(=O)C1,COC(=O)C1C=C(O)N(CO)CC1,23.4,23.3,<1
COC(=O)C1CCN(CO)C(=O)C1,COC(O)=C1CCN(CO)C(=O)C1,27.1,26.6,<1
COC(=O)C1CCN(CO)C(=O)C1,COC(O)=C1C=C(O)N(CO)CC1,45.7,45.1,<1
C#CCCCCOC(C)=O,C#CCCCCOC(=C)O,26.1,25.5,<1